Relaxed molecules, computed positions (pm). Atoms in the order of the SMILES, hydrogens last

22
C7H10NO3P
N -185.6 -172.7 292.4
C -124.5 -90.1 197.7
C -198.6 -34.9 93.2
C -136.2 41.9 -4.3
C 0.9 66.0 -0.3
C 68.3 146.6 -108.1
P 163.5 41.1 -217.2
O 278.1 -26.9 -157.4
O 57.5 -57.6 -283.6
O 195.7 140.1 -336.8
C 74.7 10.0 104.1
C 13.0 -66.7 201.9
H -137.1 -177.4 380.5
H -283.8 -155.0 305.6
H -305.3 -52.4 88.0
H -195.4 83.7 -84.7
H -4.8 200.5 -168.4
H 137.9 219.6 -66.4
H 56.5 -142.2 -238.0
H 271.7 110.7 -387.9
H 181.7 25.4 107.8
H 72.2 -109.7 281.7

Bonds of each atom but hydrogen, with their lengths:
N1: C2 139.7, H13 100.7, H14 100.7
C2: N1 139.7, C3 139.5, C12 139.5
C3: C2 139.5, C4 138.9, H15 108.3
C4: C3 138.9, C5 139.3, H16 108.2
C5: C4 139.3, C6 150.5, C11 139.6
C6: C5 150.5, P7 179.2, H17 109.0, H18 109.1
P7: C6 179.2, O8 146.1, O9 159.3, O10 158.6
O8: P7 146.1
O9: P7 159.3, H19 96.1
O10: P7 158.6, H20 96.2
C11: C5 139.6, C12 138.8, H21 108.2
C12: C2 139.5, C11 138.8, H22 108.3

Double bond: P7=O8
Aromatic bonds: C2:C3, C2:C12, C3:C4, C4:C5, C5:C11, C11:C12

SMILES: Nc1ccc(CP(=O)(O)O)cc1


18
C6H5F3O4
O 261.2 -326.1 -191.2
C 174.2 -284.5 -120.0
O 98.4 -364.7 -45.7
C 147.3 -134.5 -112.3
C 37.2 -82.7 -23.1
O -33.0 -156.3 44.9
C 19.5 63.3 -22.9
C -76.1 116.5 53.1
O -94.3 251.6 55.5
C -194.7 296.2 136.0
F -174.5 261.8 262.7
F -197.9 426.9 126.3
F -312.4 246.5 99.3
H 34.2 -309.7 3.8
H 240.9 -86.3 -83.2
H 128.1 -100.0 -214.2
H 83.5 125.5 -83.8
H -141.4 56.3 114.9

Bonds of each atom but hydrogen, with their lengths:
O1: C2 119.9
C2: O1 119.9, O3 133.0, C4 152.6
O3: C2 133.0, H14 98.0
C4: C2 152.6, C5 150.9, H15 109.2, H16 109.3
C5: C4 150.9, O6 122.3, C7 147.1
O6: C5 122.3
C7: C5 147.1, C8 133.2, H17 108.0
C8: C7 133.2, O9 136.3, H18 108.2
O9: C8 136.3, C10 136.2
C10: O9 136.2, F11 132.8, F12 131.1, F13 132.9
F11: C10 132.8
F12: C10 131.1
F13: C10 132.9

Double bonds: O1=C2, C5=O6, C7=C8

SMILES: O=C(O)CC(=O)/C=C/OC(F)(F)F